Calculated deprotonation enthalpies (isolated molecules, 298.15 K, ±0.5 kcal/mol)

CC#CC(=O)CC(=O)CF:

| ion formed | atom | deprotonation enthalpy (kcal/mol) |
| --- | --- | --- |
| CC#CC(=O)[CH-]C(=O)CF | C | 331.6 |
| CC#CC(=O)CC(=O)[CH-]F | C | 358.0 |

Sc1cccc(CCCl)c1:

| ion formed | atom | deprotonation enthalpy (kcal/mol) |
| --- | --- | --- |
| [S-]c1cccc(CCCl)c1 | S | 335.3 |

O=C(C=Cc1cc(C(F)F)nnn1)NC1CCCCC1:

| ion formed | atom | deprotonation enthalpy (kcal/mol) |
| --- | --- | --- |
| O=C(C=Cc1cc(C(F)F)nnn1)[N-]C1CCCCC1 | N | 342.3 |

NC(CC(=O)O)CC(F)F:

| ion formed | atom | deprotonation enthalpy (kcal/mol) |
| --- | --- | --- |
| NC(CC(=O)[O-])CC(F)F | O | 334.5 |
| NC([CH-]C(=O)O)CC(F)F | C | 356.5 |